Bond lengths and angles, calculated (gas phase, atoms numbered as in the SMILES, hydrogens last):

c1n[nH]c2c1[C@H]1CCCCC[C@@H]1C2:

| bond | length (Å) |
| --- | --- |
| C1:N2 | 1.334 |
| N2:N3 | 1.355 |
| N3:C4 | 1.347 |
| C4:C5 | 1.367 |
| C5-C6 | 1.500 |
| C6-C7 | 1.526 |
| C7-C8 | 1.525 |
| C8-C9 | 1.531 |
| C9-C10 | 1.532 |
| C10-C11 | 1.533 |
| C11-C12 | 1.522 |
| C12-C13 | 1.556 |
| C5:C1 | 1.409 |
| C12-C6 | 1.561 |
| C13-C4 | 1.490 |
| C1-H14 | 1.077 |
| N3-H15 | 1.002 |
| C6-H16 | 1.097 |
| C7-H17 | 1.094 |
| C7-H18 | 1.093 |
| C8-H19 | 1.094 |
| C8-H20 | 1.092 |
| C9-H21 | 1.094 |
| C9-H22 | 1.091 |
| C10-H23 | 1.093 |
| C10-H24 | 1.091 |
| C11-H25 | 1.093 |
| C11-H26 | 1.093 |
| C12-H27 | 1.094 |
| C13-H28 | 1.093 |
| C13-H29 | 1.090 |

| angle | value (degrees) |
| --- | --- |
| N2-C1-C5 | 111.0 |
| C1-N2-N3 | 105.0 |
| N2-N3-C4 | 111.8 |
| N3-C4-C5 | 107.4 |
| N3-C4-C13 | 138.4 |
| C5-C4-C13 | 114.1 |
| C4-C5-C6 | 111.3 |
| C4-C5-C1 | 104.8 |
| C6-C5-C1 | 143.8 |
| C5-C6-C7 | 114.1 |
| C5-C6-C12 | 101.5 |
| C7-C6-C12 | 112.1 |
| C6-C7-C8 | 114.9 |
| C7-C8-C9 | 116.2 |

c1n[nH]c2c1[C@H]1CCNCC[C@@H]1C2:

| bond | length (Å) |
| --- | --- |
| C1:N2 | 1.335 |
| N2:N3 | 1.354 |
| N3:C4 | 1.348 |
| C4:C5 | 1.367 |
| C5-C6 | 1.501 |
| C6-C7 | 1.526 |
| C7-C8 | 1.530 |
| C8-N9 | 1.463 |
| N9-C10 | 1.461 |
| C10-C11 | 1.522 |
| C11-C12 | 1.522 |
| C12-C13 | 1.556 |
| C5:C1 | 1.409 |
| C12-C6 | 1.559 |
| C13-C4 | 1.491 |
| C1-H14 | 1.077 |
| N3-H15 | 1.002 |
| C6-H16 | 1.093 |
| C7-H17 | 1.093 |
| C7-H18 | 1.092 |
| C8-H19 | 1.098 |
| C8-H20 | 1.090 |
| N9-H21 | 1.009 |
| C10-H22 | 1.090 |
| C10-H23 | 1.101 |
| C11-H24 | 1.094 |
| C11-H25 | 1.093 |
| C12-H26 | 1.096 |
| C13-H27 | 1.090 |
| C13-H28 | 1.094 |

| angle | value (degrees) |
| --- | --- |
| N2-C1-C5 | 111.0 |
| C1-N2-N3 | 104.9 |
| N2-N3-C4 | 111.8 |
| N3-C4-C5 | 107.4 |
| N3-C4-C13 | 138.6 |
| C5-C4-C13 | 113.8 |
| C4-C5-C6 | 110.9 |
| C4-C5-C1 | 104.8 |
| C6-C5-C1 | 144.2 |
| C5-C6-C7 | 114.8 |
| C5-C6-C12 | 101.8 |
| C7-C6-C12 | 114.0 |
| C6-C7-C8 | 113.9 |
| C7-C8-N9 | 113.4 |

c1n[nH]c2c1[C@H]1NCCCC[C@@H]1N2:

| bond | length (Å) |
| --- | --- |
| C1:N2 | 1.332 |
| N2:N3 | 1.368 |
| N3:C4 | 1.342 |
| C4:C5 | 1.366 |
| C5-C6 | 1.496 |
| C6-N7 | 1.451 |
| N7-C8 | 1.466 |
| C8-C9 | 1.528 |
| C9-C10 | 1.532 |
| C10-C11 | 1.527 |
| C11-C12 | 1.514 |
| C12-N13 | 1.493 |
| C5:C1 | 1.409 |
| C12-C6 | 1.569 |
| N13-C4 | 1.393 |
| C1-H14 | 1.076 |
| N3-H15 | 1.001 |
| C6-H16 | 1.095 |
| N7-H17 | 1.011 |
| C8-H18 | 1.090 |
| C8-H19 | 1.099 |
| C9-H20 | 1.092 |
| C9-H21 | 1.091 |
| C10-H22 | 1.094 |
| C10-H23 | 1.091 |
| C11-H24 | 1.093 |
| C11-H25 | 1.092 |
| C12-H26 | 1.098 |
| N13-H27 | 1.010 |

| angle | value (degrees) |
| --- | --- |
| N2-C1-C5 | 111.3 |
| C1-N2-N3 | 104.9 |
| N2-N3-C4 | 111.0 |
| N3-C4-C5 | 108.4 |
| N3-C4-N13 | 135.7 |
| C5-C4-N13 | 115.5 |
| C4-C5-C6 | 108.4 |
| C4-C5-C1 | 104.4 |
| C6-C5-C1 | 146.7 |
| C5-C6-N7 | 114.1 |
| C5-C6-C12 | 100.9 |
| N7-C6-C12 | 116.3 |
| C6-N7-C8 | 116.7 |
| N7-C8-C9 | 114.3 |

c1n[nH]c2c1[C@H]1SCCC[C@H]1CC2:

| bond | length (Å) |
| --- | --- |
| C1:N2 | 1.329 |
| N2:N3 | 1.349 |
| N3:C4 | 1.353 |
| C4:C5 | 1.377 |
| C5-C6 | 1.496 |
| C6-S7 | 1.814 |
| S7-C8 | 1.805 |
| C8-C9 | 1.520 |
| C9-C10 | 1.524 |
| C10-C11 | 1.530 |
| C11-C12 | 1.536 |
| C12-C13 | 1.536 |
| C5:C1 | 1.411 |
| C11-C6 | 1.539 |
| C13-C4 | 1.489 |
| C1-H14 | 1.077 |
| N3-H15 | 1.003 |
| C6-H16 | 1.093 |
| C8-H17 | 1.092 |
| C8-H18 | 1.089 |
| C9-H19 | 1.093 |
| C9-H20 | 1.092 |
| C10-H21 | 1.093 |
| C10-H22 | 1.093 |
| C11-H23 | 1.093 |
| C12-H24 | 1.092 |
| C12-H25 | 1.091 |
| C13-H26 | 1.091 |
| C13-H27 | 1.093 |

| angle | value (degrees) |
| --- | --- |
| N2-C1-C5 | 111.6 |
| C1-N2-N3 | 104.3 |
| N2-N3-C4 | 113.1 |
| N3-C4-C5 | 106.2 |
| N3-C4-C13 | 127.4 |
| C5-C4-C13 | 126.4 |
| C4-C5-C6 | 122.3 |
| C4-C5-C1 | 104.7 |
| C6-C5-C1 | 133.0 |
| C5-C6-S7 | 114.1 |
| C5-C6-C11 | 109.4 |
| S7-C6-C11 | 113.0 |
| C6-S7-C8 | 99.0 |
| S7-C8-C9 | 111.7 |